**Computed bonds broken and formed (gas phase, 298.15 K, bond dissociation enthalpies in kcal/mol, from a machine-learned potential, ±0.5 kcal/mol)**

Sc1cccc2cc(Br)[nH]c12 + methane (C) -> CSc1cccc2cc(Br)[nH]c12 + hydrogen ([H][H]); broken S-H in Sc1cccc2cc(Br)[nH]c12 76.7, C-H in methane (C) 104.7; formed S-C in CSc1cccc2cc(Br)[nH]c12 63.6, H-H in hydrogen ([H][H]) 104.1; ΔH 181.4 - 167.7 = 13.7 kcal/mol